Dissociation curves, calculated (gas phase, molecules kept rigid in the shapes that they have in contact, zero with the same shapes far apart, machine-learned potential, ±0.4 kJ/mol)

Oc1cnco1 and formaldehyde (C=O), H···O:

distance (Å),energy (kJ/mol)
1.38,-6.7
1.58,-31.7
1.78,-36.9
1.98,-34.1
2.18,-29.0
2.48,-21.3
2.78,-15.4
3.28,-9.0
3.78,-5.6
4.78,-2.6
5.78,-1.3
7.78,-0.5

N#CC1=C[C@@H]1[SiH3] and acetic acid (CC(=O)O), N···H:

distance (Å),energy (kJ/mol)
1.65,-13.5
1.85,-28.5
2.05,-31.9
2.25,-30.1
2.45,-26.5
2.75,-20.6
3.05,-15.7
3.55,-10.1
4.05,-6.7
5.05,-3.3
6.05,-1.8
8.05,-0.8

O=COCCO and ethanol (CCO), H···O:

distance (Å),energy (kJ/mol)
1.53,-29.6
1.73,-48.7
1.93,-53.0
2.13,-50.5
2.33,-45.3
2.63,-36.7
2.93,-29.0
3.43,-19.1
3.93,-11.9
4.93,-3.5
5.93,-0.6
7.93,0.3

C=C(C)Cl and hydrogen fluoride (F), Cl···H:

distance (Å),energy (kJ/mol)
1.85,-4.6
2.05,-16.1
2.25,-18.5
2.45,-17.3
2.65,-14.8
2.95,-10.9
3.25,-7.7
3.75,-4.3
4.25,-2.5
5.25,-1.0
6.25,-0.5
8.25,-0.2

allene (C=C=C) and methyl formate (COC=O), C···C:

distance (Å),energy (kJ/mol)
2.98,-5.2
3.18,-11.9
3.38,-13.5
3.58,-12.6
3.78,-11.0
4.08,-8.3
4.38,-6.0
4.88,-3.5
5.38,-2.0
6.38,-0.8
7.38,-0.4
9.38,-0.1

C=CC(=C)CCl and chlorobenzene (Clc1ccccc1), C···Cl:

distance (Å),energy (kJ/mol)
3.19,-9.9
3.39,-17.1
3.59,-18.8
3.79,-17.9
3.99,-15.8
4.29,-12.4
4.59,-9.4
5.09,-5.9
5.59,-3.7
6.59,-1.7
7.59,-0.9
9.59,-0.3